Computed torsional profiles of C=C[C@@H](C#N)SC#N (isolated molecules, the rest relaxed at each angle, atoms numbered as in the SMILES, hydrogens last, ±0.004 eV)

C2-C3-S6-C7 angle (degrees): torsional energy (eV)
- 0: 0.121
- 15: 0.106
- 30: 0.069
- 45: 0.027
- 60: 0.000
- 75: 0.009
- 90: 0.051
- 105: 0.096
- 120: 0.123
- 135: 0.121
- 150: 0.096
- 165: 0.069
- 180: 0.056
- 195: 0.069
- 210: 0.106
- 225: 0.146
- 240: 0.165
- 255: 0.147
- 270: 0.106
- 285: 0.065
- 300: 0.044
- 315: 0.055
- 330: 0.084
- 345: 0.111